**Bonds broken and formed (computed, isolated molecules, 298.15 K, bond dissociation enthalpies in kJ/mol, ±2 kJ/mol)**

CC(C)C=CCC(C)C + Cl → CC(C)C=CCl + CC(C)C
Broken: C-C in CC(C)C=CCC(C)C 423.2, Cl-H in Cl 431.1
Formed: C-Cl in CC(C)C=CCl 399.3, C-H in CC(C)C 425.8
ΔH = 854.3 - 825.1 = 29.2 kJ/mol

CC(=O)C1CCN(S)C(=O)C1 + C → CC + O=CC1CCN(S)C(=O)C1
Broken: C-C in CC(=O)C1CCN(S)C(=O)C1 355.8, C-H in C 438.0
Formed: C-C in CC 376.5, C-H in O=CC1CCN(S)C(=O)C1 375.6
ΔH = 793.8 - 752.1 = 41.7 kJ/mol